# Computed enthalpies of isomers of C6H5NO5 (gas phase, 298.15 K, ±0.9 kJ/mol)

| isomer | relative enthalpy (kJ/mol) |
| --- | --- |
| O=C[C@H]1C(=O)NC(=O)[C@@H]1C(=O)O | 0.0 |
| O=C[C@H]1C(=O)NC(=O)[C@H]1C(=O)O | 10.9 |